## Calculated reaction energies (gas phase, 298.15 K, from a machine-learned potential, ±3 kJ/mol)

reaction,type,heat of reaction (kJ/mol)
C=CN1CCOC(CC)C1 + O → CCC1CN(CCO)CCO1,addition of water to the C=C bond,-10.4